Conformers of CC(=O)N[C@H]1CCC[C@@H](C(C)=O)SC1 (computed, gas phase, atoms numbered as in the SMILES, hydrogens last, ±0.1 kcal/mol)

conformer	shape	energy above the lowest (kcal/mol)
1	C1-C2-N4-C5 179°; C2-N4-C5-C6 159°; C8-C9-C10-C11 -150°	0.00
2	C1-C2-N4-C5 180°; C2-N4-C5-C6 158°; C8-C9-C10-C11 -153°	0.75
3	C1-C2-N4-C5 175°; C2-N4-C5-C6 161°; C8-C9-C10-C11 -164°	0.85
4	C1-C2-N4-C5 -174°; C2-N4-C5-C6 83°; C8-C9-C10-C11 -149°	1.03
5	C1-C2-N4-C5 175°; C2-N4-C5-C6 159°; C8-C9-C10-C11 66°	1.87